**Calculated bonds broken and formed (gas phase, 298.15 K, bond dissociation enthalpies in kJ/mol, ±3 kJ/mol)**

Clc1ccnc(Cc2ccccc2)c1 + OO -> O + Oc1cnc(Cc2ccccc2)cc1Cl
Broken: H-C in Clc1ccnc(Cc2ccccc2)c1 482.6, O-O in OO 209.5
Formed: H-O in O 496.4, C-O in Oc1cnc(Cc2ccccc2)cc1Cl 475.7
ΔH = 692.1 - 972.1 = -280.0 kJ/mol